# Computed conformers of N/C=C\[C@H]1C[C@@H]1c1cccs1 (gas phase, atoms numbered as in the SMILES, hydrogens last, ±0.1 kcal/mol)

conformer: shape, relative energy (kcal/mol)
1: H12-N1-C2-C3 18°; C2-C3-C4-C5 -137°; C5-C6-C7-C8 156°, 0.00
2: H12-N1-C2-C3 -156°; C2-C3-C4-C5 -129°; C5-C6-C7-C8 -1°, 0.18
3: H12-N1-C2-C3 -21°; C2-C3-C4-C5 -123°; C5-C6-C7-C8 -89°, 0.74
4: H12-N1-C2-C3 -152°; C2-C3-C4-C5 62°; C5-C6-C7-C8 -109°, 1.15
5: H12-N1-C2-C3 153°; C2-C3-C4-C5 52°; C5-C6-C7-C8 27°, 1.21